Calculated reaction thermochemistry (gas phase, 298.15 K, from a machine-learned potential, ±3 kJ/mol)

{"reaction": "CC12NCC1CCS2 + ClCl → CC12NCC1CC(Cl)S2 + Cl", "type": "chlorination of a saturated carbon", "delta_h_kj_per_mol": -121, "delta_g_kj_per_mol": -117}
{"reaction": "CC12NCC1CCS2 + OO → CC12NCC1CCS2=O + O", "type": "oxidation of the sulfur atom with hydrogen peroxide", "delta_h_kj_per_mol": -220, "delta_g_kj_per_mol": -213}